Conformers (computed, gas phase, atoms numbered as in the SMILES, hydrogens last, machine-learned potential, ±0.1 kcal/mol)

O=S(=O)(c1ncc(C#Cc2nnco2)[nH]1)[C@H]1CC[C@@H]2NCN[C@H]12

| conformer | shape | energy above the lowest (kcal/mol) |
| --- | --- | --- |
| 1 | O1-S2-C4-N5 179°; O1-S2-C16-C17 70° | 0.00 |
| 2 | O1-S2-C4-N5 173°; O1-S2-C16-C17 -48° | 0.26 |
| 3 | O1-S2-C4-N5 49°; O1-S2-C16-C17 -49° | 0.33 |
| 4 | O1-S2-C4-N5 173°; O1-S2-C16-C17 -46° | 0.76 |
| 5 | O1-S2-C4-N5 -176°; O1-S2-C16-C17 65° | 1.30 |

CO[C@](O)(COC(C)=O)C(C)(C)C

| conformer | shape | energy above the lowest (kcal/mol) |
| --- | --- | --- |
| 1 | C1-O2-C3-O4 36°; O2-C3-O4-H17 -89°; O2-C3-C5-O6 170°; C3-C5-O6-C7 -86°; C5-O6-C7-C8 -176°; hydrogen bond O4-H···O9 1.94 Å | 0.00 |
| 2 | C1-O2-C3-O4 48°; O2-C3-O4-H17 64°; O2-C3-C5-O6 -63°; C3-C5-O6-C7 106°; C5-O6-C7-C8 -175° | 1.37 |
| 3 | C1-O2-C3-O4 -49°; O2-C3-O4-H17 -74°; O2-C3-C5-O6 28°; C3-C5-O6-C7 69°; C5-O6-C7-C8 -180°; hydrogen bond O4-H···O9 1.82 Å | 1.73 |
| 4 | C1-O2-C3-O4 60°; O2-C3-O4-H17 -92°; O2-C3-C5-O6 87°; C3-C5-O6-C7 175°; C5-O6-C7-C8 -179° | 1.85 |
| 5 | C1-O2-C3-O4 -52°; O2-C3-O4-H17 -72°; O2-C3-C5-O6 162°; C3-C5-O6-C7 -87°; C5-O6-C7-C8 -175°; hydrogen bond O4-H···O9 2.00 Å | 2.06 |

N[C@H]1CCC[C@]1(OCc1cnon1)C(=O)/C(=N/O)S(N)(=O)=O

| conformer | shape | energy above the lowest (kcal/mol) |
| --- | --- | --- |
| 1 | H23-N1-C2-C3 74°; C5-C6-O7-C8 -3°; C6-O7-C8-C9 -86°; O7-C8-C9-C10 -63°; C5-C6-C14-O15 -68°; hydrogen bond N20-H···N1 2.00 Å | 0.00 |
| 2 | H23-N1-C2-C3 -170°; C5-C6-O7-C8 -48°; C6-O7-C8-C9 -161°; O7-C8-C9-C10 33°; C5-C6-C14-O15 -30°; hydrogen bond N20-H···O18 2.26 Å | 1.86 |
| 3 | H23-N1-C2-C3 62°; C5-C6-O7-C8 57°; C6-O7-C8-C9 -119°; O7-C8-C9-C10 -49°; C5-C6-C14-O15 -63°; hydrogen bond N1-H···O22 2.27 Å | 1.92 |
| 4 | H23-N1-C2-C3 63°; C5-C6-O7-C8 56°; C6-O7-C8-C9 -108°; O7-C8-C9-C10 -179°; C5-C6-C14-O15 -40°; hydrogen bond N20-H···N13 2.04 Å | 4.44 |

N[C@H]1CCC[C@]1(OCc1cnon1)C(=O)/C(=N\O)S(N)(=O)=O

| conformer | shape | energy above the lowest (kcal/mol) |
| --- | --- | --- |
| 1 | H23-N1-C2-C3 -61°; C5-C6-O7-C8 -44°; C6-O7-C8-C9 -177°; O7-C8-C9-C10 52°; C5-C6-C14-O15 -53°; hydrogen bond N20-H···N1 1.97 Å | 0.00 |
| 2 | H23-N1-C2-C3 66°; C5-C6-O7-C8 64°; C6-O7-C8-C9 175°; O7-C8-C9-C10 168°; C5-C6-C14-O15 -62°; hydrogen bond N1-H···O22 2.13 Å; hydrogen bond N20-H···N13 2.04 Å | 2.52 |
| 3 | H23-N1-C2-C3 68°; C5-C6-O7-C8 62°; C6-O7-C8-C9 -179°; O7-C8-C9-C10 25°; C5-C6-C14-O15 -59° | 6.65 |
| 4 | H23-N1-C2-C3 174°; C5-C6-O7-C8 -74°; C6-O7-C8-C9 81°; O7-C8-C9-C10 -126°; C5-C6-C14-O15 155° | 7.65 |
| 5 | H23-N1-C2-C3 -49°; C5-C6-O7-C8 161°; C6-O7-C8-C9 -121°; O7-C8-C9-C10 -24°; C5-C6-C14-O15 -53° | 9.65 |

N[C@H]1CCC[C@@]1(OCc1cnon1)C(=O)/C(=N/O)S(N)(=O)=O

| conformer | shape | energy above the lowest (kcal/mol) |
| --- | --- | --- |
| 1 | H23-N1-C2-C3 62°; C5-C6-O7-C8 51°; C6-O7-C8-C9 77°; O7-C8-C9-C10 75°; C5-C6-C14-O15 17°; hydrogen bond O18-H···O21 1.69 Å; hydrogen bond N20-H···O15 2.25 Å | 0.00 |
| 2 | H23-N1-C2-C3 35°; C5-C6-O7-C8 59°; C6-O7-C8-C9 166°; O7-C8-C9-C10 -35°; C5-C6-C14-O15 6° | 1.82 |
| 3 | H23-N1-C2-C3 53°; C5-C6-O7-C8 63°; C6-O7-C8-C9 171°; O7-C8-C9-C10 -54°; C5-C6-C14-O15 16°; hydrogen bond N1-H···O21 2.28 Å; hydrogen bond O18-H···O22 1.75 Å | 2.14 |
| 4 | H23-N1-C2-C3 -17°; C5-C6-O7-C8 56°; C6-O7-C8-C9 147°; O7-C8-C9-C10 -57°; C5-C6-C14-O15 -123°; hydrogen bond N20-H···N1 2.29 Å | 2.36 |
| 5 | H23-N1-C2-C3 44°; C5-C6-O7-C8 61°; C6-O7-C8-C9 -91°; O7-C8-C9-C10 -48°; C5-C6-C14-O15 6° | 5.07 |

C=C[C@H](C)O/C=C/CC(=O)O

| conformer | shape | energy above the lowest (kcal/mol) |
| --- | --- | --- |
| 1 | C1-C2-C3-C4 -109°; C2-C3-O5-C6 -76°; C3-O5-C6-C7 1°; C6-C7-C8-C9 125°; C7-C8-C9-O10 11° | 0.00 |
| 2 | C1-C2-C3-C4 112°; C2-C3-O5-C6 -80°; C3-O5-C6-C7 6°; C6-C7-C8-C9 -127°; C7-C8-C9-O10 -15° | 0.43 |
| 3 | C1-C2-C3-C4 -109°; C2-C3-O5-C6 -76°; C3-O5-C6-C7 1°; C6-C7-C8-C9 114°; C7-C8-C9-O10 -115° | 0.45 |
| 4 | C1-C2-C3-C4 122°; C2-C3-O5-C6 -160°; C3-O5-C6-C7 2°; C6-C7-C8-C9 123°; C7-C8-C9-O10 10° | 0.57 |
| 5 | C1-C2-C3-C4 -114°; C2-C3-O5-C6 -158°; C3-O5-C6-C7 -1°; C6-C7-C8-C9 -124°; C7-C8-C9-O10 -14° | 0.98 |